## Heats of reaction (calculated, isolated molecules, 298.15 K, machine-learned potential, ±0.8 kcal/mol)

reaction,type,ΔH (kcal/mol)
FC(F)(F)c1ccc2nc(S)[nH]c2c1 + chlorine (ClCl) = FC(F)(F)c1ccc2nc(S)[nH]c2c1Cl + hydrogen chloride (Cl),chlorination of the aromatic ring,-26.6
FC(F)(F)c1nc2ccc(Br)cc2[nH]1 + methane (C) = Cc1nc2ccc(Br)cc2[nH]1 + fluoroform (FC(F)F),exchange of groups with methane,-2.0
FC(F)(F)c1nc2ccc(C3CC3)cc2[nH]1 + nitric acid (O[N+](=O)[O-]) = O=[N+]([O-])c1cc2nc(C(F)(F)F)[nH]c2cc1C1CC1 + water (O),nitration of the aromatic ring with nitric acid,-26.8
FC(F)(F)c1nc2ccc(Cl)cc2[nH]1 + chlorine (ClCl) = FC(F)(F)c1nc2cc(Cl)c(Cl)cc2[nH]1 + hydrogen chloride (Cl),chlorination of the aromatic ring,-26.0
FC(F)(F)c1nc2ccccc2[nH]1 + nitric acid (O[N+](=O)[O-]) = O=[N+]([O-])c1cccc2nc(C(F)(F)F)[nH]c12 + water (O),nitration of the aromatic ring with nitric acid,-31.9
Fc1ccc2nc(Br)[nH]c2c1 + chlorine (ClCl) = Fc1ccc2nc(Br)[nH]c2c1Cl + hydrogen chloride (Cl),chlorination of the aromatic ring,-26.8